One bond to hydrogen stretched or pressed: calculated positions (bohr) and forces (hartree/bohr, ±0.00018); atoms in the order of the SMILES, hydrogens last

molecule                    bond    relaxed length (bohr)  length (bohr)  force on H, away from its neighbour (hartree/bohr)  energy above the relaxed shape (hartree)
CN(/C=C/[C@H]1CO1)CCC(=O)O  C8–H21  2.058                  2.676          -0.0871                                             0.0365
C=C(O)CC1CC1                O3–H10  1.814                  1.597          0.1745                                              0.0165

**CN(/C=C/[C@H]1CO1)CCC(=O)O**

Positions:
C1 3.646 1.081 -1.644
N2 1.215 0.147 -2.459
C3 -0.062 -1.435 -0.822
C4 0.808 -2.384 1.366
C5 -0.728 -4.148 2.858
C6 0.389 -5.848 4.732
O7 -0.916 -3.622 5.529
C8 -0.309 1.879 -3.937
C9 -1.149 4.252 -2.500
C10 -2.885 3.552 -0.357
O11 -4.832 2.401 -0.610
O12 -2.013 4.321 1.900
H13 4.470 2.208 -3.154
H14 4.896 -0.508 -1.259
H15 3.528 2.239 0.070
H16 -1.938 -1.949 -1.466
H17 2.629 -1.855 2.131
H18 -2.510 -4.709 2.016
H19 2.416 -5.803 5.017
H20 -0.541 -7.611 5.193
H21 -2.478 0.565 -4.791
H22 0.779 2.454 -5.588
H23 0.470 5.300 -1.790
H24 -2.205 5.469 -3.782
H25 -3.185 3.697 3.155

Forces:
C1 0.0010 0.0012 -0.0008
N2 -0.0086 -0.0016 -0.0030
C3 0.0000 -0.0009 0.0015
C4 0.0004 0.0006 -0.0004
C5 0.0006 -0.0003 0.0007
C6 -0.0004 0.0004 0.0000
O7 0.0000 -0.0002 -0.0004
C8 -0.0548 -0.0347 -0.0209
C9 -0.0054 -0.0051 -0.0024
C10 -0.0021 -0.0009 -0.0002
O11 0.0009 0.0011 0.0008
O12 0.0004 0.0002 0.0004
H13 0.0002 0.0001 -0.0001
H14 -0.0002 -0.0002 -0.0002
H15 -0.0003 0.0000 0.0000
H16 0.0004 0.0003 -0.0003
H17 -0.0001 0.0000 0.0002
H18 -0.0003 0.0000 -0.0002
H19 0.0001 0.0000 0.0000
H20 0.0000 -0.0001 -0.0001
H21 0.0704 0.0432 0.0276
H22 -0.0035 -0.0024 -0.0020
H23 0.0010 -0.0008 -0.0001
H24 0.0001 0.0000 -0.0001
H25 0.0001 0.0001 -0.0001

**C=C(O)CC1CC1**

Positions:
C1 0.089 2.920 -2.768
C2 1.859 1.262 -2.085
O3 4.085 0.941 -3.362
C4 1.739 -0.498 0.126
C5 -0.510 -0.134 1.815
C6 -1.432 -2.334 3.350
C7 -2.963 -1.392 1.148
H8 -1.637 3.073 -1.701
H9 0.336 4.125 -4.399
H10 4.100 1.931 -4.615
H11 1.759 -2.434 -0.599
H12 3.493 -0.279 1.196
H13 -0.645 1.702 2.702
H14 -2.136 -1.969 5.230
H15 -0.449 -4.110 3.133
H16 -2.989 -2.528 -0.548
H17 -4.703 -0.404 1.547

Forces:
C1 0.0010 0.0004 -0.0010
C2 0.0003 -0.0031 0.0035
O3 -0.0051 -0.1050 0.1353
C4 0.0000 0.0010 -0.0002
C5 -0.0001 -0.0004 0.0003
C6 -0.0001 -0.0002 0.0005
C7 -0.0005 0.0004 0.0000
H8 0.0002 -0.0002 0.0001
H9 -0.0001 0.0001 -0.0001
H10 0.0043 0.1072 -0.1377
H11 0.0000 -0.0002 -0.0001
H12 -0.0002 0.0001 -0.0002
H13 0.0000 0.0000 0.0000
H14 0.0001 -0.0001 -0.0005
H15 0.0000 0.0002 0.0000
H16 0.0000 -0.0001 0.0000
H17 0.0002 -0.0001 -0.0001